Reaction thermochemistry, calculated (gas phase, 298.15 K, ±0.7 kcal/mol)

{"reaction": "C#C + CC1CCCC(C(F)(F)F)O1 → C#CC1CCCC(C(F)(F)F)O1 + C", "delta_h_kcal_per_mol": -1.6}